Electron affinities of radicals, calculated (gas phase, 298.15 K, from a machine-learned potential, ±0.03 eV)

radical: anion, electron affinity (eV)
COC(=O)[C](N)C(=O)NCc1ccc(F)cc1: COC(=O)[C-](N)C(=O)NCc1ccc(F)cc1, 1.822
COC(=O)C([NH])C(=O)NCc1ccc(F)cc1: COC(=O)C([NH-])C(=O)NCc1ccc(F)cc1, 2.059
COC(=O)C(N)C(=O)[N]Cc1ccc(F)cc1: COC(=O)C(N)C(=O)[N-]Cc1ccc(F)cc1, 3.520
[O]CC1CCN(O)C1: [O-]CC1CCN(O)C1, 2.044
[O]N1CCC(CO)C1: [O-]N1CCC(CO)C1, 1.366